Computed vibrations (isolated molecules, harmonic)

O=C(O)/C=C/C=C\C=C/C(F)F, C8H8F2O2

Vibrational wavenumbers, cm⁻¹: 23, 28, 48, 61, 141, 146, 178, 203, 242, 346, 392, 420, 427, 523, 543, 609, 611, 653, 723, 732, 785, 826, 890, 956, 975, 978, 1007, 1022, 1088, 1088, 1137, 1155, 1193, 1250, 1268, 1289, 1324, 1371, 1373, 1388, 1435, 1487, 1621, 1682, 1696, 1796, 3129, 3165, 3178, 3189, 3193, 3200, 3203, 3775
Zero-point energy: 4.039 eV
Entropy at 298.15 K (vibrations below 60 cm^-1 counted as 60): 465.3 J/(mol K)
Rotational constants (GHz): 3.426, 0.232, 0.227

O=C(O)/C=C/C=C\C=C\C(F)F, C8H8F2O2

Vibrational wavenumbers, cm⁻¹: 31, 43, 48, 88, 140, 141, 188, 193, 230, 315, 382, 402, 437, 511, 517, 596, 607, 654, 694, 732, 801, 872, 891, 957, 968, 1001, 1024, 1032, 1085, 1095, 1149, 1167, 1198, 1244, 1270, 1288, 1311, 1351, 1372, 1386, 1409, 1463, 1629, 1683, 1705, 1795, 3103, 3159, 3170, 3178, 3180, 3191, 3201, 3773
Zero-point energy: 4.033 eV
Entropy at 298.15 K (vibrations below 60 cm^-1 counted as 60): 465.8 J/(mol K)
Rotational constants (GHz): 2.193, 0.249, 0.233

O=C(O)/C=C/C=C/C=C/C1CCC1, C11H14O2

Vibrational wavenumbers, cm⁻¹: 28, 43, 53, 69, 111, 144, 173, 174, 220, 244, 279, 334, 394, 430, 441, 519, 571, 600, 646, 664, 738, 783, 802, 829, 870, 904, 914, 939, 949, 956, 957, 992, 998, 1036, 1039, 1094, 1132, 1163, 1167, 1205, 1207, 1225, 1248, 1257, 1258, 1265, 1284, 1285, 1309, 1322, 1324, 1334, 1382, 1414, 1482, 1492, 1517, 1639, 1675, 1694, 1792, 3055, 3056, 3062, 3070, 3117, 3121, 3121, 3136, 3141, 3148, 3154, 3166, 3201, 3777
Zero-point energy: 6.158 eV
Entropy at 298.15 K (vibrations below 60 cm^-1 counted as 60): 486.7 J/(mol K)
Rotational constants (GHz): 4.641, 0.166, 0.164